# Calculated geometry (gas phase, Å, at the energy minimum)

## CN(C)[C@H]1CC[C@H](c2ccco2)C1=O, C11H15NO2

Rotational constants (GHz): 1.601, 0.395, 0.372

29
CN(C)[C@H]1CC[C@H](c2ccco2)C1=O
C -3.022 -0.594 -1.448
N -2.588 0.386 -0.461
H 5.018 -2.182 0.355
C 0.976 0.239 0.753
H 4.142 -1.199 -2.036
C 2.240 -0.442 0.399
H -0.850 0.639 -1.541
H 1.314 1.808 -0.686
H -4.195 0.040 0.806
C 3.157 -1.148 1.105
C -0.673 1.907 0.159
H -4.111 -0.599 -1.479
O -0.501 -1.633 0.234
H -2.766 -0.927 1.217
O 2.582 -0.419 -0.922
H -2.672 -1.608 -1.228
C -3.107 0.052 0.857
C 4.139 -1.595 0.162
H -2.819 0.812 1.580
H -0.939 2.779 -0.432
C -1.159 0.610 -0.489
H -1.120 2.022 1.148
C -0.263 -0.454 0.157
H 3.131 -1.335 2.164
H -2.656 -0.302 -2.431
C 0.837 1.697 0.289
C 3.740 -1.126 -1.043
H 1.312 2.394 0.975
H 0.854 0.177 1.838

## COC(=O)[C@H]1CC[C@H](Br)C1=O, C7H9BrO3

Rotational constants (GHz): 2.101, 0.401, 0.368

20
COC(=O)[C@H]1CC[C@H](Br)C1=O
C -1.113 0.348 -0.211
O 0.023 -1.754 1.546
C 2.124 0.646 0.044
C 0.630 -1.084 0.758
Br 3.191 -2.016 0.205
C 0.075 -0.514 -0.566
H 1.677 1.472 0.600
H 1.781 -0.310 -1.867
H 2.345 -0.473 1.959
H 0.876 1.196 -1.662
C 2.061 -0.587 0.919
H -3.284 0.709 1.204
H 3.138 0.917 -0.236
H -3.561 1.252 -0.461
C 1.230 0.302 -1.156
H -4.236 -0.309 0.088
C -3.409 0.384 0.174
O -1.038 1.510 0.101
H -0.259 -1.342 -1.186
O -2.251 -0.346 -0.253

## COC(=O)[C@H]1CC[C@@H](Br)C1=O, C7H9BrO3

Rotational constants (GHz): 1.425, 0.480, 0.459

20
COC(=O)[C@H]1CC[C@@H](Br)C1=O
C -0.386 1.014 -0.698
Br -1.348 -1.262 2.626
C 1.238 0.195 1.096
C 0.516 -0.095 -0.217
H 2.196 0.685 0.942
H -1.494 1.755 -3.614
H 2.191 -1.745 1.283
H 0.613 0.845 1.705
H 1.590 -1.127 2.825
O -0.910 1.828 0.017
O -1.041 -1.919 -0.714
O -0.550 0.959 -2.023
C -0.293 -1.379 0.053
H -1.136 2.930 -2.316
C 0.078 -1.881 1.444
H -2.458 1.767 -2.111
C -1.474 1.923 -2.544
H 1.209 -0.349 -1.021
H 0.072 -2.963 1.509
C 1.384 -1.180 1.760